## Interaction energies (calculated, gas phase, molecules kept rigid in the shapes that they have in contact, zero with the same shapes far apart, from a machine-learned potential, ±0.1 kcal/mol)

### N#CC=O and methyl formate (COC=O), C···O

| distance (Å) | interaction energy (kcal/mol) |
| --- | --- |
| 2.31 | -3.2 |
| 2.51 | -5.7 |
| 2.71 | -6.3 |
| 2.91 | -6.0 |
| 3.11 | -5.3 |
| 3.41 | -4.2 |
| 3.71 | -3.2 |
| 4.21 | -2.1 |
| 4.71 | -1.4 |
| 5.71 | -0.7 |
| 6.71 | -0.4 |
| 8.71 | -0.2 |

### [C-]#[N+]CB(O)O and pyrrole (c1cc[nH]c1), H···C

| distance (Å) | interaction energy (kcal/mol) |
| --- | --- |
| 1.86 | -3.8 |
| 2.06 | -6.7 |
| 2.26 | -7.4 |
| 2.46 | -7.0 |
| 2.66 | -6.2 |
| 2.96 | -4.9 |
| 3.26 | -3.7 |
| 3.76 | -2.4 |
| 4.26 | -1.5 |
| 5.26 | -0.7 |
| 6.26 | -0.4 |
| 8.26 | -0.1 |

### CC/C=C/CBr and acetylene (C#C), Br···H

| distance (Å) | interaction energy (kcal/mol) |
| --- | --- |
| 2.52 | -2.5 |
| 2.72 | -3.2 |
| 2.92 | -3.4 |
| 3.12 | -3.3 |
| 3.32 | -3.1 |
| 3.62 | -2.6 |
| 3.92 | -2.2 |
| 4.42 | -1.6 |
| 4.92 | -1.1 |
| 5.92 | -0.5 |
| 6.92 | -0.2 |
| 8.92 | -0.1 |

### hydrogen ([H][H]) and nitrogen (N#N), H···N

| distance (Å) | interaction energy (kcal/mol) |
| --- | --- |
| 2.65 | 0.0 |
| 2.85 | -0.2 |
| 3.05 | -0.2 |
| 3.25 | -0.2 |
| 3.45 | -0.2 |
| 3.75 | -0.1 |
| 4.05 | -0.1 |
| 4.55 | 0.0 |
| 5.05 | 0.0 |
| 6.05 | 0.0 |
| 7.05 | 0.0 |
| 9.05 | 0.0 |

### C=CCC(C)C and water (O), C···H

| distance (Å) | interaction energy (kcal/mol) |
| --- | --- |
| 2.04 | -1.3 |
| 2.24 | -3.0 |
| 2.44 | -3.4 |
| 2.64 | -3.2 |
| 2.84 | -2.8 |
| 3.14 | -2.1 |
| 3.44 | -1.5 |
| 3.94 | -0.9 |
| 4.44 | -0.5 |
| 5.44 | -0.2 |
| 6.44 | -0.1 |
| 8.44 | 0.0 |

### C=NCOC and hydrogen sulfide (S), N···S

| distance (Å) | interaction energy (kcal/mol) |
| --- | --- |
| 3.07 | -1.8 |
| 3.27 | -3.7 |
| 3.47 | -4.1 |
| 3.67 | -3.9 |
| 3.87 | -3.4 |
| 4.17 | -2.6 |
| 4.47 | -1.9 |
| 4.97 | -1.1 |
| 5.47 | -0.7 |
| 6.47 | -0.3 |
| 7.47 | -0.2 |
| 9.47 | -0.1 |